Distorted molecules: computed positions (Å) and forces (eV/Å, ±0.009); atoms in the order of the SMILES, hydrogens last

# CC(=O)CCOC(=O)OC[C@@H]1CO1

Energy above the relaxed shape: 0.331 eV

25
positions, forces
C 2.096 -4.354 -0.423 -0.024 -0.015 -0.005
C 1.366 -3.560 0.627 0.016 -0.016 0.008
O 1.415 -3.849 1.803 -0.004 0.001 -0.006
C 0.562 -2.377 0.140 -0.043 -0.005 -0.014
C -0.077 -1.626 1.287 -0.003 0.025 -0.019
O -0.926 -0.571 0.798 0.014 -0.045 0.016
C -0.283 0.525 0.411 -0.066 0.023 -0.008
O 0.909 0.694 0.418 0.041 0.006 -0.003
O -1.188 1.417 0.008 0.089 -0.068 0.013
C -0.621 2.660 -0.430 -0.197 -0.270 0.127
C -1.754 3.550 -0.809 0.294 -1.782 -0.001
C -1.544 4.936 -0.643 -3.076 3.629 -3.344
O -2.363 4.274 0.257 -0.169 -0.610 1.084
H 1.392 -4.723 -1.170 0.013 0.008 0.010
H 2.810 -3.713 -0.941 0.008 0.008 -0.005
H 2.616 -5.187 0.040 0.002 -0.001 -0.002
H 1.217 -1.716 -0.430 0.002 0.001 -0.001
H -0.205 -2.738 -0.552 0.023 0.012 0.018
H -0.736 -2.269 1.859 -0.007 -0.009 0.005
H 0.677 -1.208 1.947 0.002 0.002 0.006
H -0.040 3.103 0.376 0.004 -0.003 0.005
H 0.035 2.474 -1.281 -0.004 0.020 -0.021
H -2.455 3.147 -1.530 0.083 0.177 -0.090
H -0.668 5.409 -0.339 1.517 0.278 0.820
H -2.176 5.639 -1.363 1.487 -1.369 1.408

Bond to hydrogen, length, relaxed length, force on H away from its neighbour:
C1–H14 1.091 1.091 -0.018
C1–H15 1.090 1.090 0.012
C1–H16 1.086 1.086 0.001
C4–H17 1.091 1.091 0.002
C4–H18 1.094 1.094 -0.031
C5–H19 1.084 1.084 0.012
C5–H20 1.086 1.086 0.006
C10–H21 1.088 1.088 0.005
C10–H22 1.090 1.090 0.011
C11–H23 1.083 1.083 -0.060
C12–H24 1.041 1.084 1.642
C12–H25 1.188 1.081 -2.454

# CS(=O)(=O)OCB(O)O

Energy above the relaxed shape: 7.239 eV

16
positions, forces
C 1.016 -2.003 -0.980 -5.551 -2.503 -8.905
S 1.038 -0.479 -1.036 8.777 18.485 2.285
O 1.932 0.330 -2.035 -3.361 -4.743 1.387
O 1.722 0.069 0.339 -3.004 -3.173 -2.942
O -0.308 0.239 -1.170 -1.124 -1.491 1.834
C -1.185 0.187 0.251 6.661 -0.193 -0.574
B -1.015 1.421 1.116 4.258 2.085 -0.769
O -2.239 1.776 1.456 -1.146 5.068 5.359
O 0.184 2.145 1.235 0.798 -2.901 0.139
H 0.468 -2.323 -0.283 -4.819 -2.585 5.156
H 0.640 -2.272 -2.074 0.324 -0.090 2.205
H 1.835 -2.404 -0.892 8.951 -3.546 0.827
H -0.902 -0.722 0.648 0.015 -1.937 0.930
H -1.976 0.236 -0.257 -6.843 -0.290 -3.172
H -2.162 2.636 2.283 -0.377 -3.798 -3.887
H 1.094 1.516 1.030 -3.562 1.613 0.126

Bond to hydrogen, length, relaxed length, force on H away from its neighbour:
C1–H10 0.943 1.086 7.492
C1–H11 1.188 1.086 -2.113
C1–H12 0.916 1.088 9.633
C6–H13 1.031 1.091 2.069
C6–H14 0.941 1.087 7.447
O8–H15 1.196 0.961 -5.445
O9–H16 1.125 0.967 -3.806

# C=C[C@@H](CC#N)C[C@H]([SiH3])C=C

Energy above the relaxed shape: 0.973 eV

26
positions, forces
C 2.708 -0.551 0.000 0.174 -0.492 -0.836
C 1.823 0.137 -0.730 -0.361 0.465 -0.074
C 0.777 1.056 -0.137 -1.169 -3.136 1.646
C 0.942 2.456 -0.551 -0.174 -0.240 -2.774
C 0.725 2.596 -2.050 0.968 -0.128 4.242
N 0.690 2.675 -3.178 -0.331 0.191 -3.016
C -0.722 0.480 -0.457 4.366 0.055 -1.259
C -0.972 -0.862 0.107 0.702 -0.860 2.155
Si -2.580 -1.503 -0.452 -1.092 -1.867 -1.090
C -0.947 -0.839 1.632 -1.406 0.975 0.754
C -0.289 -1.699 2.416 -1.550 2.503 1.809
H 2.735 -0.670 1.063 -0.400 0.606 0.523
H 3.475 -1.152 -0.464 -0.021 -0.064 -0.405
H 1.803 0.107 -1.835 0.386 -0.122 0.636
H 0.933 1.006 0.979 -0.326 0.137 -0.936
H 1.926 2.754 -0.286 0.761 0.721 -0.023
H 0.209 3.033 -0.091 -1.054 1.296 0.931
H -1.376 1.191 -0.115 -1.874 1.668 0.799
H -0.733 0.443 -1.542 -0.390 0.102 -0.266
H -0.217 -1.620 -0.151 0.003 0.367 -0.402
H -2.793 -2.949 0.017 0.057 0.963 -0.011
H -3.674 -0.615 -0.024 -0.061 0.005 0.049
H -2.586 -1.653 -1.966 -0.012 0.339 0.641
H -1.622 -0.076 2.178 1.060 -1.074 -1.132
H -0.348 -1.562 3.519 0.073 -0.386 -1.036
H 0.357 -2.376 2.019 1.671 -2.023 -0.922

Bond to hydrogen, length, relaxed length, force on H away from its neighbour:
C1–H12 1.070 1.084 0.442
C1–H13 1.079 1.081 0.195
C2–H14 1.106 1.086 -0.639
C3–H15 1.128 1.091 -0.977
C4–H16 1.062 1.090 0.902
C4–H17 1.040 1.090 1.873
C7–H18 1.025 1.094 2.620
C7–H19 1.086 1.094 0.266
C8–H20 1.101 1.095 -0.156
Si9–H21 1.535 1.475 -0.918
Si9–H22 1.473 1.479 0.063
Si9–H23 1.521 1.477 -0.671
C10–H24 1.156 1.088 -1.863
C11–H25 1.113 1.080 -1.078
C11–H26 1.016 1.083 2.769

# C=C[C@@H](N/C=C\CO)N(C)C

Energy above the relaxed shape: 0.509 eV

27
positions, forces
C 0.074 -1.788 2.258 -0.412 1.271 -1.887
C 1.093 -1.073 1.765 0.918 0.387 0.139
C 1.134 -0.392 0.396 0.614 -1.795 -0.117
N -0.181 -0.378 -0.177 -0.728 0.524 -0.329
C -0.448 -0.716 -1.486 0.618 -0.657 0.250
C -1.659 -0.650 -2.076 1.612 -0.397 -0.979
C -2.778 -0.044 -1.406 -2.300 1.042 0.351
O -3.109 -0.676 -0.153 0.281 3.184 0.660
N 1.877 0.867 0.464 -1.460 -1.137 2.436
C 1.121 1.826 1.291 0.998 0.232 0.270
C 2.112 1.349 -0.809 2.345 1.647 -2.059
H 0.128 -2.177 3.220 0.062 -0.788 1.426
H -0.880 -1.858 1.706 0.689 -0.154 0.374
H 2.041 -0.931 2.341 -0.955 -0.255 -0.456
H 1.736 -1.063 -0.291 -0.432 0.671 0.710
H -0.987 -0.161 0.406 0.424 -0.073 -0.231
H 0.411 -1.180 -1.992 -0.423 0.383 0.081
H -1.742 -0.955 -3.113 0.002 -0.058 0.233
H -3.693 -0.079 -2.054 0.740 0.206 0.434
H -2.585 1.033 -1.155 -0.202 -0.883 -0.040
H -3.156 -1.577 -0.279 -0.100 -2.836 -0.599
H 1.765 2.726 1.390 -0.557 -0.430 0.021
H 0.173 2.110 0.808 0.065 -0.028 0.246
H 0.960 1.396 2.307 -0.033 0.367 -0.873
H 2.714 0.649 -1.418 -0.364 0.111 0.334
H 1.256 1.638 -1.376 -1.161 0.014 -0.543
H 2.721 2.281 -0.765 -0.241 -0.546 0.143

Bond to hydrogen, length, relaxed length, force on H away from its neighbour:
C1–H12 1.039 1.079 1.618
C1–H13 1.104 1.081 -0.772
C2–H14 1.118 1.083 -1.077
C3–H15 1.133 1.094 -1.057
N4–H16 1.018 1.006 -0.483
C5–H17 1.100 1.083 -0.529
C6–H18 1.084 1.079 -0.207
C7–H19 1.122 1.090 -0.861
C7–H20 1.123 1.092 -0.891
O8–H21 0.911 0.961 2.893
C10–H22 1.111 1.089 -0.669
C10–H23 1.101 1.099 -0.171
C10–H24 1.115 1.089 -0.932
C11–H25 1.106 1.090 -0.452
C11–H26 1.067 1.098 1.224
C11–H27 1.114 1.088 -0.583

# N#CC/N=C/CF

Energy above the relaxed shape: 0.213 eV

12
positions, forces
N -0.996 -0.487 -3.394 -0.116 -0.107 0.833
C -1.004 -0.703 -2.252 0.340 0.096 -0.859
C -0.918 -1.038 -0.831 -0.334 0.093 0.711
N -0.573 0.133 -0.026 -3.124 0.282 -1.982
C 0.475 0.113 0.606 1.996 -0.161 1.307
C 0.878 1.319 1.393 2.892 -0.714 -1.260
F 1.459 0.895 2.556 0.269 -0.273 0.882
H -0.168 -1.809 -0.660 -0.030 -0.367 -0.315
H -1.909 -1.415 -0.517 0.506 0.188 -0.053
H 1.129 -0.770 0.608 0.251 0.228 0.176
H 1.703 1.858 0.832 -1.102 -0.360 0.415
H 0.091 1.952 1.627 -1.549 1.095 0.145

Bond to hydrogen, length, relaxed length, force on H away from its neighbour:
C3–H8 1.089 1.094 0.190
C3–H9 1.106 1.090 -0.533
C5–H10 1.099 1.095 -0.034
C6–H11 1.134 1.091 -1.178
C6–H12 1.037 1.087 1.877

# C/N=C(\CC(C)C)c1ccncc1

Energy above the relaxed shape: 1.680 eV

29
positions, forces
C 1.867 0.273 2.488 0.442 -0.741 -5.537
N 1.092 1.093 1.508 0.891 0.978 2.160
C 0.737 0.644 0.400 -0.962 -1.132 -1.414
C 0.918 -0.747 -0.115 -0.588 -0.991 4.599
C -0.301 -1.644 -0.075 -2.792 1.196 -0.202
C -0.095 -2.933 -0.835 -0.010 -2.775 3.700
C -0.931 -1.837 1.340 3.909 -3.128 -0.748
C -0.076 1.499 -0.506 -0.085 0.137 -0.038
C -0.614 2.662 -0.034 0.033 2.237 2.118
C -1.317 3.565 -0.849 1.256 -1.810 0.471
N -1.518 3.312 -2.102 -0.602 -1.631 -2.916
C -1.120 2.087 -2.602 1.468 1.367 3.984
C -0.350 1.188 -1.840 -1.904 3.194 0.843
H 1.295 -0.579 2.673 -0.793 -1.309 1.069
H 2.776 -0.096 1.915 -0.699 0.423 1.002
H 2.138 0.855 3.267 0.644 1.558 2.563
H 1.247 -0.752 -1.039 1.639 0.269 -4.719
H 1.693 -1.261 0.453 0.170 0.007 0.211
H -1.138 -1.139 -0.606 0.564 0.124 -0.095
H 0.238 -2.872 -1.816 0.571 0.561 -1.776
H -1.046 -3.568 -0.823 1.239 0.849 -0.003
H 0.715 -3.556 -0.243 -1.444 0.914 -1.165
H -1.039 -0.976 1.906 -0.527 1.824 0.721
H -0.116 -2.459 1.893 -1.409 0.770 -0.460
H -1.798 -2.457 1.293 -0.710 -0.135 0.004
H -0.388 3.012 1.009 -0.256 -0.739 -1.063
H -1.632 4.510 -0.528 -0.404 1.088 0.764
H -1.209 1.901 -3.598 -0.749 -0.245 -2.607
H -0.058 0.327 -2.263 1.111 -2.861 -1.465

Bond to hydrogen, length, relaxed length, force on H away from its neighbour:
C1–H14 1.043 1.092 1.694
C1–H15 1.136 1.091 -1.202
C1–H16 1.009 1.086 3.049
C4–H17 0.981 1.092 4.994
C4–H18 1.090 1.089 0.228
C5–H19 1.112 1.092 -0.323
C6–H20 1.038 1.091 1.895
C6–H21 1.144 1.090 -1.502
C6–H22 1.181 1.092 -2.057
C7–H23 1.036 1.090 1.965
C7–H24 1.165 1.092 -1.615
C7–H25 1.067 1.090 0.655
C9–H26 1.123 1.080 -1.269
C10–H27 1.047 1.082 1.338
C12–H28 1.017 1.084 2.663
C13–H29 1.003 1.080 3.398

# C#CC[C@@H]1C(=O)NC(=O)[C@H]1NC(C)=O

Energy above the relaxed shape: 10.857 eV

24
positions, forces
C 2.134 -1.941 2.017 20.071 -28.354 0.846
C 1.591 -1.076 2.016 -18.935 27.667 -1.400
C 0.674 0.071 1.801 -0.877 -0.539 6.862
C -0.549 -0.092 0.972 3.871 -4.347 1.953
C -1.286 -1.286 1.396 -1.643 9.524 16.023
O -1.805 -1.446 2.523 0.413 -0.016 -1.491
N -1.284 -1.965 0.476 -6.047 -19.924 -12.077
C -0.717 -1.673 -0.698 -4.697 -0.217 -0.503
O -1.201 -1.886 -1.750 -0.286 -2.822 -3.507
C -0.197 -0.504 -0.349 6.077 9.710 -3.658
N -0.344 0.596 -1.384 -0.530 -2.130 2.552
C 0.236 1.781 -1.299 2.339 -1.530 0.884
C 0.101 2.613 -2.428 -0.325 5.967 -4.259
O 1.034 2.003 -0.421 0.688 1.024 1.738
H 2.969 -2.701 2.114 -2.061 1.171 -0.307
H 0.223 0.417 3.054 1.176 -1.243 -3.579
H 1.151 0.946 1.578 1.478 1.918 -0.975
H -1.009 0.729 1.105 -3.899 5.676 0.281
H -2.124 -2.992 0.330 3.348 3.743 1.096
H 0.834 -0.629 -0.295 2.448 -0.222 -0.148
H -0.793 0.388 -2.196 -1.650 -0.989 -2.420
H -0.595 2.315 -3.208 -0.736 -0.089 0.463
H 0.954 2.871 -3.129 0.185 -1.316 1.452
H -0.057 3.781 -2.204 -0.406 -2.665 0.176

Bond to hydrogen, length, relaxed length, force on H away from its neighbour:
C1–H15 1.133 1.062 -2.330
C3–H16 1.376 1.090 -3.957
C3–H17 1.021 1.088 2.547
C4–H18 0.950 1.091 6.829
N7–H19 1.335 1.008 -5.107
C10–H20 1.040 1.094 2.446
N11–H21 0.951 1.007 3.062
C13–H22 1.087 1.087 0.163
C13–H23 1.134 1.089 -1.058
C13–H24 1.200 1.088 -2.508

# C#CC[C@@H](O)[C@@H](O)Cc1cccs1

Energy above the relaxed shape: 0.871 eV

25
positions, forces
C -0.391 3.849 0.054 -2.012 -5.798 -6.045
C -0.700 2.961 -0.881 3.264 9.495 9.679
C -1.013 2.037 -1.800 -1.055 -3.175 -3.181
C -1.688 0.810 -1.201 -0.118 -0.324 -0.141
O -1.876 -0.096 -2.270 -0.021 -0.018 0.029
C -0.894 0.154 -0.077 0.020 0.008 0.037
O -1.643 -1.013 0.243 -0.026 0.021 -0.026
C 0.539 -0.203 -0.473 0.010 -0.020 -0.016
C 1.220 -0.999 0.594 0.008 -0.004 0.030
C 1.329 -2.361 0.692 0.018 0.036 0.027
C 1.980 -2.787 1.884 -0.006 0.033 -0.002
C 2.351 -1.737 2.674 -0.006 -0.023 -0.008
S 1.911 -0.237 1.976 -0.014 0.000 -0.028
H -0.143 4.570 0.792 0.019 0.071 0.055
H -0.114 1.721 -2.331 -0.012 -0.170 -0.180
H -1.684 2.465 -2.543 -0.093 -0.133 -0.204
H -2.655 1.103 -0.779 0.008 0.032 -0.008
H -2.183 -0.916 -1.870 -0.003 -0.006 -0.003
H -0.872 0.834 0.780 0.004 -0.008 -0.004
H -1.110 -1.558 0.830 0.018 0.003 0.007
H 0.517 -0.784 -1.395 -0.007 -0.006 -0.002
H 1.092 0.717 -0.666 0.008 0.021 0.002
H 0.969 -3.029 -0.076 -0.011 -0.024 -0.027
H 2.169 -3.818 2.137 0.004 -0.013 0.004
H 2.863 -1.765 3.620 0.002 0.000 0.007

Bond to hydrogen, length, relaxed length, force on H away from its neighbour:
C1–H14 1.061 1.061 0.091
C3–H15 1.091 1.091 0.127
C3–H16 1.089 1.089 0.144
C4–H17 1.095 1.095 -0.002
O5–H18 0.963 0.963 0.005
C6–H19 1.094 1.094 -0.008
O7–H20 0.962 0.962 0.013
C8–H21 1.090 1.090 0.005
C8–H22 1.091 1.091 0.021
C10–H23 1.080 1.080 0.038
C11–H24 1.078 1.078 0.014
C12–H25 1.076 1.076 0.007